# Tautomers (computed, gas phase, 298.15 K, machine-learned potential, ±0.5 kcal/mol)

| tautomer A | tautomer B | ΔH (A to B) (kcal/mol) | ΔG (A to B) (kcal/mol) |
| --- | --- | --- | --- |
| CC(=O)OCC(=O)C=CCC=O | CC(=O)OC=C(O)CC=CC=O | 7.2 | 7.0 |
| CC(=O)OCC(=O)C=CCC=O | CC(=O)OCC(=O)C=CC=CO | 1.9 | 2.1 |
| CC(=O)OCC(=O)C=CCC=O | C=C(O)OC=C(O)CC=CC=O | 35.5 | 35.5 |
| CC(=O)OCC(=O)C=CCC=O | CC(=O)OC=C(O)C=CC=CO | 9.6 | 9.6 |
| C=NC(=O)CCC(=O)O | C=NC(O)=CCC(=O)O | 12.2 | 13.1 |
| C=NC(=O)CCC(=O)O | C=NC(=O)CC=C(O)O | 23.5 | 24.2 |
| C=NC(=O)CCC(=O)O | C=NC(O)=CC=C(O)O | 28.7 | 29.8 |
| C=CCCC(=N)CCl | C=CCCC(N)=CCl | -0.3 | -0.1 |
| C=CCCC(=N)CCl | C=CCC=C(N)CCl | 0.0 | 0.0 |
| COC(=O)CC=NCCc1ccccc1 | COC(=O)C=CNCCc1ccccc1 | -4.6 | -4.4 |
| COC(=O)CC=NCCc1ccccc1 | COC(O)=CC=NCCc1ccccc1 | 21.4 | 22.0 |